Conformers of C#CC/C=C/C, computed (isolated molecules, atoms numbered as in the SMILES, hydrogens last, from a machine-learned potential, ±0.4 kJ/mol)

| conformer | shape | relative energy (kJ/mol) |
| --- | --- | --- |
| 1 | C2-C3-C4-C5 -1° | 0.00 |
| 2 | C2-C3-C4-C5 -122° | 1.95 |